Computed enthalpies of homolysis (gas phase, 298.15 K, from a machine-learned potential, ±1.8 kJ/mol):

**CCCC=CS**

{"bond": "C-H", "radicals_formed": "CCC[C]=CS + hydrogen atom ([H])", "enthalpy_of_homolysis_kj_per_mol": 450.1}
{"bond": "C-H", "radicals_formed": "CCCC=[C]S + hydrogen atom ([H])", "enthalpy_of_homolysis_kj_per_mol": 438.4}
{"bond": "C-H", "radicals_formed": "[CH2]CCC=CS + hydrogen atom ([H])", "enthalpy_of_homolysis_kj_per_mol": 425.3}
{"bond": "C-C", "radicals_formed": "[CH2]CC + [CH]=CS", "enthalpy_of_homolysis_kj_per_mol": 422.8}
{"bond": "C-H", "radicals_formed": "C[CH]CC=CS + hydrogen atom ([H])", "enthalpy_of_homolysis_kj_per_mol": 413.5}
{"bond": "C-C", "radicals_formed": "methyl radical ([CH3]) + [CH2]CC=CS", "enthalpy_of_homolysis_kj_per_mol": 376.6}
{"bond": "C-S", "radicals_formed": "[CH]=CCCC + sulfanyl radical ([SH])", "enthalpy_of_homolysis_kj_per_mol": 363.6}
{"bond": "C-H", "radicals_formed": "CC[CH]C=CS + hydrogen atom ([H])", "enthalpy_of_homolysis_kj_per_mol": 348.5}
{"bond": "S-H", "radicals_formed": "CCCC=C[S] + hydrogen atom ([H])", "enthalpy_of_homolysis_kj_per_mol": 332.6}
{"bond": "C-C", "radicals_formed": "ethyl radical ([CH2]C) + [CH2]C=CS", "enthalpy_of_homolysis_kj_per_mol": 300.2}

**CP(C)C=CC#N**

{"bond": "C-C", "radicals_formed": "[CH]=CP(C)C + [C]#N", "enthalpy_of_homolysis_kj_per_mol": 545.2}
{"bond": "C-H", "radicals_formed": "CP(C)[C]=CC#N + hydrogen atom ([H])", "enthalpy_of_homolysis_kj_per_mol": 431.1}
{"bond": "C-H", "radicals_formed": "CP(C)C=[C]C#N + hydrogen atom ([H])", "enthalpy_of_homolysis_kj_per_mol": 430.6}
{"bond": "C-H", "radicals_formed": "[CH2]P(C)C=CC#N + hydrogen atom ([H])", "enthalpy_of_homolysis_kj_per_mol": 411.1}
{"bond": "C-P", "radicals_formed": "C[P]C + [CH]=CC#N", "enthalpy_of_homolysis_kj_per_mol": 363.3}
{"bond": "C-P", "radicals_formed": "methyl radical ([CH3]) + C[P]C=CC#N", "enthalpy_of_homolysis_kj_per_mol": 289.2}

**OB(O)CCCl**

{"bond": "B-O", "radicals_formed": "hydroxyl radical ([OH]) + O[B]CCCl", "enthalpy_of_homolysis_kj_per_mol": 628.3}
{"bond": "O-H", "radicals_formed": "[O]B(O)CCCl + hydrogen atom ([H])", "enthalpy_of_homolysis_kj_per_mol": 483.7}
{"bond": "C-B", "radicals_formed": "O[B]O + [CH2]CCl", "enthalpy_of_homolysis_kj_per_mol": 435.7}
{"bond": "C-H", "radicals_formed": "OB(O)C[CH]Cl + hydrogen atom ([H])", "enthalpy_of_homolysis_kj_per_mol": 405.3}
{"bond": "C-H", "radicals_formed": "OB(O)[CH]CCl + hydrogen atom ([H])", "enthalpy_of_homolysis_kj_per_mol": 403.5}
{"bond": "C-C", "radicals_formed": "[CH2]B(O)O + [CH2]Cl", "enthalpy_of_homolysis_kj_per_mol": 356.5}
{"bond": "C-Cl", "radicals_formed": "[CH2]CB(O)O + chlorine atom ([Cl])", "enthalpy_of_homolysis_kj_per_mol": 354.4}

**NCNC(=O)CS**

{"bond": "N-H", "radicals_formed": "NC[N]C(=O)CS + hydrogen atom ([H])", "enthalpy_of_homolysis_kj_per_mol": 458.8}
{"bond": "N-H", "radicals_formed": "[NH]CNC(=O)CS + hydrogen atom ([H])", "enthalpy_of_homolysis_kj_per_mol": 431.2}
{"bond": "C-N", "radicals_formed": "[NH]CN + O=[C]CS", "enthalpy_of_homolysis_kj_per_mol": 411.2}
{"bond": "C-H", "radicals_formed": "N[CH]NC(=O)CS + hydrogen atom ([H])", "enthalpy_of_homolysis_kj_per_mol": 397.6}
{"bond": "C-N", "radicals_formed": "[CH2]N + [NH]C(=O)CS", "enthalpy_of_homolysis_kj_per_mol": 393.7}
{"bond": "S-H", "radicals_formed": "NCNC(=O)C[S] + hydrogen atom ([H])", "enthalpy_of_homolysis_kj_per_mol": 363.8}
{"bond": "C-H", "radicals_formed": "NCNC(=O)[CH]S + hydrogen atom ([H])", "enthalpy_of_homolysis_kj_per_mol": 358.7}
{"bond": "C-N", "radicals_formed": "amino radical ([NH2]) + [CH2]NC(=O)CS", "enthalpy_of_homolysis_kj_per_mol": 346.3}
{"bond": "C-C", "radicals_formed": "NCN[C]=O + [CH2]S", "enthalpy_of_homolysis_kj_per_mol": 342.6}
{"bond": "C-S", "radicals_formed": "[CH2]C(=O)NCN + sulfanyl radical ([SH])", "enthalpy_of_homolysis_kj_per_mol": 299.3}